Electron affinities of radicals (calculated, gas phase, 298.15 K, from a machine-learned potential, ±2 kJ/mol)

radical	anion	electron affinity (kJ/mol)
[CH2]C(=O)OCC[N+](=O)[O-]	[CH2-]C(=O)OCC[N+](=O)[O-]	212.9
CC(C)(C)C[CH]C#N	CC(C)(C)C[CH-]C#N	142.2